## Bonds broken and formed, calculated (gas phase, 298.15 K, bond dissociation enthalpies in kcal/mol, from a machine-learned potential, ±0.6 kcal/mol)

COCC(=O)CF + bromine (BrBr) -> COCBr + O=C(Br)CF: ΔH -12.9 kcal/mol
  broken: C-C in COCC(=O)CF 79.2, Br-Br in bromine (BrBr) 46.0
  formed: C-Br in COCBr 69.3, C-Br in O=C(Br)CF 68.8

COc1ccc(C(=O)Cc2cccs2)cc1 + chloromethane (CCl) -> 2-(2-oxopropyl)thiophene (CC(=O)Cc1cccs1) + COc1ccc(Cl)cc1: ΔH 1.6 kcal/mol
  broken: C-C in COc1ccc(C(=O)Cc2cccs2)cc1 100.7, C-Cl in chloromethane (CCl) 83.6
  formed: C-C in 2-(2-oxopropyl)thiophene (CC(=O)Cc1cccs1) 85.2, C-Cl in COc1ccc(Cl)cc1 97.5

COc1ccc(CC(=O)C2CO2)cc1 + chloromethane (CCl) -> methane (C) + COc1ccc(CC(=O)C2OC2Cl)cc1: ΔH -4.8 kcal/mol
  broken: H-C in COc1ccc(CC(=O)C2CO2)cc1 103.7, C-Cl in chloromethane (CCl) 83.6
  formed: H-C in methane (C) 104.7, C-Cl in COc1ccc(CC(=O)C2OC2Cl)cc1 87.4

COc1ccc(CC(=O)CF)cc1 + bromine (BrBr) -> O=C(Br)CF + COc1ccc(CBr)cc1: ΔH -8.5 kcal/mol
  broken: C-C in COc1ccc(CC(=O)CF)cc1 72.8, Br-Br in bromine (BrBr) 46.0
  formed: C-Br in O=C(Br)CF 68.8, C-Br in COc1ccc(CBr)cc1 58.5

COc1ccc(CC(=O)Cl)cc1 + hydrogen sulfide (S) -> COc1ccc(S)cc1 + acetyl chloride (CC(=O)Cl): ΔH 3.7 kcal/mol
  broken: C-C in COc1ccc(CC(=O)Cl)cc1 98.9, S-H in hydrogen sulfide (S) 90.9
  formed: C-S in COc1ccc(S)cc1 88.2, C-H in acetyl chloride (CC(=O)Cl) 97.9

COc1ccc(CC=O)cc1 + hydrogen chloride (Cl) -> COc1ccc(CCl)cc1 + formaldehyde (C=O): ΔH 14.1 kcal/mol
  broken: C-C in COc1ccc(CC=O)cc1 70.8, Cl-H in hydrogen chloride (Cl) 103.0
  formed: C-Cl in COc1ccc(CCl)cc1 71.6, C-H in formaldehyde (C=O) 88.1